Reaction thermochemistry (computed, gas phase, 298.15 K, ±1.8 to 4 kJ/mol)

| reaction | type | heat of reaction (kJ/mol) |
| --- | --- | --- |
| CC(=O)c1cnccc1O + ClCl ⇌ O=C(CCl)c1cnccc1O + Cl | chlorination of a saturated carbon | -96 |
| CC(=O)c1cnccc1O + O[N+](=O)[O-] ⇌ CC(=O)c1cnc([N+](=O)[O-])cc1O + O | nitration of the aromatic ring with nitric acid | -114 |
| CC(=O)c1cnccc1O + NO ⇌ CC(=NO)c1cnccc1O + O | oxime formation | -38 |
| CC(=O)c1cnccc1O + C#N ⇌ CC(O)(C#N)c1cnccc1O | addition of hydrogen cyanide to the carbonyl group | -4 |
| CC(=O)c1cnccc1O + ClCl ⇌ CC(=O)c1cncc(Cl)c1O + Cl | chlorination of the aromatic ring | -110 |
| CC(=O)c1cnccc1O + CN ⇌ CN=C(C)c1cnccc1O + O | imine formation with methylamine | -10 |
| CC(=O)c1cnccc1O + ClCl ⇌ CC(=O)c1cnc(Cl)cc1O + Cl | chlorination of the aromatic ring | -128 |
| CC(=O)c1cnccc1O + O[N+](=O)[O-] ⇌ CC(=O)c1c(O)ccnc1[N+](=O)[O-] + O | nitration of the aromatic ring with nitric acid | -96 |
| C=CC1CC1N(C)C + C=CC=C ⇌ CN(C)C1CC1C1CC=CCC1 | Diels-Alder reaction with 1,3-butadiene | -164 |
| C=CC1CC1N(C)C + BrBr ⇌ CN(C)C1CC1C(Br)CBr | addition of bromine to the C=C bond | -123 |
| C=CC1CC1N(C)C + [H][H] ⇌ C=CC(C)CN(C)C | opening of the three-membered ring with hydrogen | -137 |
| C=CC1CC1N(C)C + ClCl ⇌ C=CC1CC1(Cl)N(C)C + Cl | chlorination of a saturated carbon | -138 |
| C=CC1CC1N(C)C + [H][H] ⇌ C=CCCCN(C)C | opening of the three-membered ring with hydrogen | -133 |
| C=CC1CC1N(C)C + Cl ⇌ CC(Cl)C1CC1N(C)C | addition of hydrogen chloride to the C=C bond | -73 |
| C=CC1CC1N(C)C + Br ⇌ CC(Br)C1CC1N(C)C | addition of hydrogen bromide to the C=C bond | -83 |
| C=CC1CC1N(C)C + [H][H] ⇌ CCC1CC1N(C)C | hydrogenation of the C=C bond | -123 |
| CC(C)CCCCBr + ClCl ⇌ CC(C)CC(Cl)CCBr + Cl | chlorination of a saturated carbon | -134 |
| CC(C)CCCCBr + N ⇌ CC(C)CCCCN + Br | exchange of bromine for amino | 26 |
| CC(C)CCCCBr ⇌ C=CCCC(C)C + Br | loss of hydrogen bromide | 71 |
| CC(C)CCCCBr + Cl ⇌ CC(C)CCCCCl + Br | exchange of bromine for chlorine | 9 |
| CC(C)CCCCBr + ClCl ⇌ CC(CCl)CCCCBr + Cl | chlorination of a saturated carbon | -120 |
| CC(C)CCCCBr + C ⇌ CC + CCCCCCBr | exchange of groups with methane | 17 |
| CSCOCO + ClCl ⇌ CSC(Cl)OCO + Cl | chlorination of a saturated carbon | -124 |
| CSCOCO + OO ⇌ CS(=O)COCO + O | oxidation of the sulfur atom with hydrogen peroxide | -230 |
| CSCOCO + ClCl ⇌ CSCOC(O)Cl + Cl | chlorination of a saturated carbon | -141 |
| CSCOCO ⇌ CSCOC=O + [H][H] | loss of hydrogen from the alcohol | 25 |
| CP(C)(=O)CCCCN + ClCl ⇌ CP(=O)(CCl)CCCCN + Cl | chlorination of a saturated carbon | -101 |
| CP(C)(=O)CCCCN + ClCl ⇌ CP(C)(=O)CC(Cl)CCN + Cl | chlorination of a saturated carbon | -132 |
| CP(C)(=O)CCCCN + C ⇌ CCCCN + CP(C)(C)=O | exchange of groups with methane | 12 |
| CP(C)(=O)CCCCN + C ⇌ CCCN + CCP(C)(C)=O | exchange of groups with methane | 17 |
| C#Cc1ccc2ccc(S(C)(=O)=O)cc2n1 + O[N+](=O)[O-] ⇌ C#Cc1ccc2ccc(S(C)(=O)=O)c([N+](=O)[O-])c2n1 + O | nitration of the aromatic ring with nitric acid | -84 |
| C#Cc1ccc2ccc(S(C)(=O)=O)cc2n1 + ClCl ⇌ C#Cc1cc(Cl)c2ccc(S(C)(=O)=O)cc2n1 + Cl | chlorination of the aromatic ring | -119 |
| C#Cc1ccc2ccc(S(C)(=O)=O)cc2n1 + ClCl ⇌ C#Cc1ccc2ccc(S(=O)(=O)CCl)cc2n1 + Cl | chlorination of a saturated carbon | -97 |
| C#Cc1ccc2ccc(S(C)(=O)=O)cc2n1 + ClCl ⇌ C#Cc1nc2cc(S(C)(=O)=O)ccc2cc1Cl + Cl | chlorination of the aromatic ring | -113 |
| C#Cc1ccc2ccc(S(C)(=O)=O)cc2n1 + C ⇌ C#C + Cc1ccc2ccc(S(C)(=O)=O)cc2n1 | exchange of groups with methane | 16 |
| C#Cc1ccc2ccc(S(C)(=O)=O)cc2n1 + O[N+](=O)[O-] ⇌ C#Cc1ccc2c([N+](=O)[O-])cc(S(C)(=O)=O)cc2n1 + O | nitration of the aromatic ring with nitric acid | -103 |
| C#Cc1ccc2ccc(S(C)(=O)=O)cc2n1 + [H][H] ⇌ C=Cc1ccc2ccc(S(C)(=O)=O)cc2n1 | hydrogenation of the C#C bond to C=C | -185 |
| C=CC1CCN(C#N)CC1 + C=CC=C ⇌ N#CN1CCC(C2CC=CCC2)CC1 | Diels-Alder reaction with 1,3-butadiene | -161 |
| C=CC1CCN(C#N)CC1 + Br ⇌ CC(Br)C1CCN(C#N)CC1 | addition of hydrogen bromide to the C=C bond | -79 |
| C=CC1CCN(C#N)CC1 + O ⇌ CC(O)C1CCN(C#N)CC1 | addition of water to the C=C bond | -51 |
| C=CC1CCN(C#N)CC1 + C ⇌ C=C + CC1CCN(C#N)CC1 | exchange of groups with methane | 19 |
| C=CC1CCN(C#N)CC1 + Cl ⇌ N#CN1CCC(CCCl)CC1 | addition of hydrogen chloride to the C=C bond | -62 |
| C=CC1CCN(C#N)CC1 + Br ⇌ N#CN1CCC(CCBr)CC1 | addition of hydrogen bromide to the C=C bond | -72 |
| C=CC1CCN(C#N)CC1 + [H][H] ⇌ CCC1CCN(C#N)CC1 | hydrogenation of the C=C bond | -126 |
| C=CC1CCN(C#N)CC1 + O ⇌ N#CN1CCC(CCO)CC1 | addition of water to the C=C bond | -36 |
| COC(O)(CO)C(C)=O + C#N ⇌ COC(O)(CO)C(C)(O)C#N | addition of hydrogen cyanide to the carbonyl group | -43 |
| COC(O)(CO)C(C)=O + ClCl ⇌ COC(O)(CO)C(=O)CCl + Cl | chlorination of a saturated carbon | -101 |
| COC(O)(CO)C(C)=O + [H][H] ⇌ COC(O)(CO)C(C)O | hydrogenation of the C=O bond | -65 |
| COC(O)(CO)C(C)=O + CN ⇌ CN=C(C)C(O)(CO)OC + O | imine formation with methylamine | -9 |
| COC(O)(CO)C(C)=O ⇌ COC(O)(C=O)C(C)=O + [H][H] | loss of hydrogen from the alcohol | 95 |
| COC(O)(CO)C(C)=O + ClCl ⇌ COC(O)(C(C)=O)C(O)Cl + Cl | chlorination of a saturated carbon | -135 |
| COC(O)(CO)C(C)=O ⇌ COC(=CO)C(C)=O + O | loss of water | 37 |
| COC(O)(CO)C(C)=O + O ⇌ COC(O)(CO)C(C)(O)O | hydration of the carbonyl group | -22 |
| [N-]=[N+]=NC(=O)CC(=O)OCC(=O)O + C ⇌ CCC(=O)N=[N+]=[N-] + O=COCC(=O)O | exchange of groups with methane | 25 |
| [N-]=[N+]=NC(=O)CC(=O)OCC(=O)O + O ⇌ O=C(O)CO + [N-]=[N+]=NC(=O)CC(=O)O | hydrolysis of the C(=O)-O bond | 7 |
| [N-]=[N+]=NC(=O)CC(=O)OCC(=O)O ⇌ COC(=O)CC(=O)N=[N+]=[N-] + O=C=O | loss of carbon dioxide | -33 |
| [N-]=[N+]=NC(=O)CC(=O)OCC(=O)O + CN ⇌ CNC(=O)COC(=O)CC(=O)N=[N+]=[N-] + O | condensation of the acid with methylamine | -46 |
| [N-]=[N+]=NC(=O)CC(=O)OCC(=O)O + ClCl ⇌ [N-]=[N+]=NC(=O)C(Cl)C(=O)OCC(=O)O + Cl | chlorination of a saturated carbon | -90 |
| [N-]=[N+]=NC(=O)CC(=O)OCC(=O)O + CO ⇌ COC(=O)COC(=O)CC(=O)N=[N+]=[N-] + O | esterification with methanol | -22 |
| [N-]=[N+]=NC(=O)CC(=O)OCC(=O)O + C#C ⇌ O=C(O)COC(=O)CC(=O)n1ccnn1 | addition of acetylene to the azide | -255 |
| [N-]=[N+]=NC(=O)CC(=O)OCC(=O)O + C ⇌ CC(=O)N=[N+]=[N-] + CC(=O)OCC(=O)O | exchange of groups with methane | -7 |
| COC(=O)c1cc(OC)[nH]n1 + ClCl ⇌ COC(=O)c1cc(OCCl)[nH]n1 + Cl | chlorination of a saturated carbon | -119 |
| COC(=O)c1cc(OC)[nH]n1 + ClCl ⇌ COc1cc(C(=O)OCCl)n[nH]1 + Cl | chlorination of a saturated carbon | -118 |
| COC(=O)c1cc(OC)[nH]n1 + O[N+](=O)[O-] ⇌ COC(=O)c1n[nH]c(OC)c1[N+](=O)[O-] + O | nitration of the aromatic ring with nitric acid | -76 |
| COC(=O)c1cc(OC)[nH]n1 + O ⇌ CO + COc1cc(C(=O)O)n[nH]1 | hydrolysis of the C(=O)-O bond | 15 |
| COC(=O)c1cc(OC)[nH]n1 + ClCl ⇌ COC(=O)c1n[nH]c(OC)c1Cl + Cl | chlorination of the aromatic ring | -87 |
| COC(=O)c1cc(OC)[nH]n1 + C ⇌ COC=O + COc1cc(C)n[nH]1 | exchange of groups with methane | 29 |
| CSCCCF + C ⇌ CCCF + CSC | exchange of groups with methane | 13 |
| CSCCCF + ClCl ⇌ CSC(Cl)CCF + Cl | chlorination of a saturated carbon | -126 |
| CSCCCF + OO ⇌ CS(=O)CCCF + O | oxidation of the sulfur atom with hydrogen peroxide | -221 |
| CSCCCF + ClCl ⇌ CSCCC(F)Cl + Cl | chlorination of a saturated carbon | -132 |
| CSCCCF + C ⇌ CCF + CCSC | exchange of groups with methane | 11 |
| N#CCC=CC(=O)Cc1ccccc1 + O ⇌ NC(=O)CC=CC(=O)Cc1ccccc1 | addition of water to the C≡N bond | -81 |
| N#CCC=CC(=O)Cc1ccccc1 + CO ⇌ COC(O)(C=CCC#N)Cc1ccccc1 | addition of methanol to the carbonyl group | -39 |
| N#CCC=CC(=O)Cc1ccccc1 + [H][H] ⇌ N#CCC=CC(O)Cc1ccccc1 | hydrogenation of the C=O bond | -62 |
| N#CCC=CC(=O)Cc1ccccc1 + ClCl ⇌ N#CCC=CC(=O)C(Cl)c1ccccc1 + Cl | chlorination of a saturated carbon | -112 |
| N#CCC=CC(=O)Cc1ccccc1 + ClCl ⇌ N#CCC=CC(=O)Cc1ccc(Cl)cc1 + Cl | chlorination of the aromatic ring | -122 |
| N#CCC=CC(=O)Cc1ccccc1 + CN ⇌ CN=C(C=CCC#N)Cc1ccccc1 + O | imine formation with methylamine | -4 |
| N#CCC=CC(=O)Cc1ccccc1 + ClCl ⇌ N#CCC=CC(=O)Cc1ccccc1Cl + Cl | chlorination of the aromatic ring | -123 |
| N#CCC=CC(=O)Cc1ccccc1 + Cl ⇌ N#CCC(Cl)CC(=O)Cc1ccccc1 | addition of hydrogen chloride to the C=C bond | -63 |